## Effects of one substituent, calculated (isolated molecules, 298.15 K, ±2 kJ/mol)

### Deprotonation enthalpy

substituent	molecule	product	deprotonation enthalpy (kJ/mol)
nitro	CC(CCCO)[N+](=O)[O-]	C[C-](CCCO)[N+](=O)[O-]	1441
peroxycarboxy	CC(CCCO)C(=O)OO	C[C-](CCCO)C(=O)OO	1458
formyl	CC(C=O)CCCO	C[C-](C=O)CCCO	1461
acetyl	CC(=O)C(C)CCCO	CC(=O)[C-](C)CCCO	1485
methoxycarbonyl	COC(=O)C(C)CCCO	COC(=O)[C-](C)CCCO	1511

substituent	molecule	product	deprotonation enthalpy (kJ/mol)
dihydroxyboryl	O=C(COC(F)(F)F)OC(=O)CB(O)O	O=C([CH-]OC(F)(F)F)OC(=O)CB(O)O	1381
carbamoyl	NC(=O)CC(=O)OC(=O)COC(F)(F)F	NC(=O)CC(=O)OC(=O)[CH-]OC(F)(F)F	1400
difluoromethyl	O=C(COC(F)(F)F)OC(=O)CC(F)F	O=C([CH-]OC(F)(F)F)OC(=O)CC(F)F	1405
methoxymethyl	COCCC(=O)OC(=O)COC(F)(F)F	COCCC(=O)OC(=O)[CH-]OC(F)(F)F	1428
cyclobutyl	O=C(COC(F)(F)F)OC(=O)CC1CCC1	O=C([CH-]OC(F)(F)F)OC(=O)CC1CCC1	1429

### Proton affinity

substituent	molecule	product	proton affinity (kJ/mol)
trifluoromethyl	O=C(Cc1ccccc1)C(=O)C(F)(F)F	O=C(Cc1ccccc1)C(=[OH+])C(F)(F)F	737
H	O=CC(=O)Cc1ccccc1	O=C(C=[OH+])Cc1ccccc1	779
hydroxy	O=C(O)C(=O)Cc1ccccc1	O=C(Cc1ccccc1)C(O)=[OH+]	803
silyl	O=C([SiH3])C(=O)Cc1ccccc1	O=C(Cc1ccccc1)C(=[OH+])[SiH3]	818
4-fluorophenyl	O=C(Cc1ccccc1)C(=O)c1ccc(F)cc1	O=C(Cc1ccccc1)C(=[OH+])c1ccc(F)cc1	843